## Bond dissociation enthalpy by substituent, computed (isolated molecules, 298.15 K, ±2 kJ/mol)

| substituent | molecule | product | bond dissociation enthalpy (kJ/mol) |
| --- | --- | --- | --- |
| methylthio | CSC(O)C(=O)OCS(C)(=O)=O | CSC([O])C(=O)OCS(C)(=O)=O + [H] | 436 |
| mercapto | CS(=O)(=O)COC(=O)C(O)S | CS(=O)(=O)COC(=O)C([O])S + [H] | 451 |
| acetyl | CC(=O)C(O)C(=O)OCS(C)(=O)=O | CC(=O)C([O])C(=O)OCS(C)(=O)=O + [H] | 453 |
| hydroxy | CS(=O)(=O)COC(=O)C(O)O | CS(=O)(=O)COC(=O)C([O])O + [H] | 454 |
| benzyl | CS(=O)(=O)COC(=O)C(O)Cc1ccccc1 | CS(=O)(=O)COC(=O)C([O])Cc1ccccc1 + [H] | 455 |
| tert-butyl | CC(C)(C)C(O)C(=O)OCS(C)(=O)=O | CC(C)(C)C([O])C(=O)OCS(C)(=O)=O + [H] | 456 |
| fluoro | CS(=O)(=O)COC(=O)C(O)F | CS(=O)(=O)COC(=O)C([O])F + [H] | 456 |
| H | CS(=O)(=O)COC(=O)CO | CS(=O)(=O)COC(=O)C[O] + [H] | 456 |
| methyl | CC(O)C(=O)OCS(C)(=O)=O | CC([O])C(=O)OCS(C)(=O)=O + [H] | 457 |
| ethyl | CCC(O)C(=O)OCS(C)(=O)=O | CCC([O])C(=O)OCS(C)(=O)=O + [H] | 457 |
| hydroxymethyl | CS(=O)(=O)COC(=O)C(O)CO | CS(=O)(=O)COC(=O)C([O])CO + [H] | 457 |
| isopropyl | CC(C)C(O)C(=O)OCS(C)(=O)=O | CC(C)C([O])C(=O)OCS(C)(=O)=O + [H] | 459 |
| amino | CS(=O)(=O)COC(=O)C(N)O | CS(=O)(=O)COC(=O)C(N)[O] + [H] | 460 |
| carbamoyl | CS(=O)(=O)COC(=O)C(O)C(N)=O | CS(=O)(=O)COC(=O)C([O])C(N)=O + [H] | 461 |
| methoxy | COC(O)C(=O)OCS(C)(=O)=O | COC([O])C(=O)OCS(C)(=O)=O + [H] | 461 |
| bromo | CS(=O)(=O)COC(=O)C(O)Br | CS(=O)(=O)COC(=O)C([O])Br + [H] | 463 |
| cyclopropyl | CS(=O)(=O)COC(=O)C(O)C1CC1 | CS(=O)(=O)COC(=O)C([O])C1CC1 + [H] | 463 |
| acetoxy | CC(=O)OC(O)C(=O)OCS(C)(=O)=O | CC(=O)OC([O])C(=O)OCS(C)(=O)=O + [H] | 464 |
| aminomethyl | CS(=O)(=O)COC(=O)C(O)CN | CS(=O)(=O)COC(=O)C([O])CN + [H] | 464 |
| phenyl | CS(=O)(=O)COC(=O)C(O)c1ccccc1 | CS(=O)(=O)COC(=O)C([O])c1ccccc1 + [H] | 464 |
| vinyl | C=CC(O)C(=O)OCS(C)(=O)=O | C=CC([O])C(=O)OCS(C)(=O)=O + [H] | 465 |
| dimethylamino | CN(C)C(O)C(=O)OCS(C)(=O)=O | CN(C)C([O])C(=O)OCS(C)(=O)=O + [H] | 466 |
| formyl | CS(=O)(=O)COC(=O)C(O)C=O | CS(=O)(=O)COC(=O)C([O])C=O + [H] | 466 |
| ethynyl | C#CC(O)C(=O)OCS(C)(=O)=O | C#CC([O])C(=O)OCS(C)(=O)=O + [H] | 467 |
| methoxycarbonyl | COC(=O)C(O)C(=O)OCS(C)(=O)=O | COC(=O)C([O])C(=O)OCS(C)(=O)=O + [H] | 468 |
| chloro | CS(=O)(=O)COC(=O)C(O)Cl | CS(=O)(=O)COC(=O)C([O])Cl + [H] | 469 |
| trifluoromethyl | CS(=O)(=O)COC(=O)C(O)C(F)(F)F | CS(=O)(=O)COC(=O)C([O])C(F)(F)F + [H] | 471 |
| acetamido | CC(=O)NC(O)C(=O)OCS(C)(=O)=O | CC(=O)NC([O])C(=O)OCS(C)(=O)=O + [H] | 471 |
| cyano | CS(=O)(=O)COC(=O)C(O)C#N | CS(=O)(=O)COC(=O)C([O])C#N + [H] | 471 |
| nitro | CS(=O)(=O)COC(=O)C(O)[N+](=O)[O-] | CS(=O)(=O)COC(=O)C([O])[N+](=O)[O-] + [H] | 473 |
| carboxy | CS(=O)(=O)COC(=O)C(O)C(=O)O | CS(=O)(=O)COC(=O)C([O])C(=O)O + [H] | 476 |

| substituent | molecule | product | bond dissociation enthalpy (kJ/mol) |
| --- | --- | --- | --- |
| tert-butyl | CC(C)(C)c1ccc(P(=O)(O)O)cc1 | CC(C)(C)c1[c]cc(P(=O)(O)O)cc1 + [H] | 467 |
| hydroxymethyl | O=P(O)(O)c1ccc(CO)cc1 | O=P(O)(O)c1c[c]c(CO)cc1 + [H] | 473 |
| H | phosphonobenzene, O=P(O)(O)c1ccccc1 | O=P(O)(O)c1c[c]ccc1 + [H] | 473 |
| acetamido | CC(=O)Nc1ccc(P(=O)(O)O)cc1 | CC(=O)Nc1[c]cc(P(=O)(O)O)cc1 + [H] | 473 |
| amino | Nc1ccc(P(=O)(O)O)cc1 | Nc1[c]cc(P(=O)(O)O)cc1 + [H] | 475 |
| mercapto | O=P(O)(O)c1ccc(S)cc1 | O=P(O)(O)c1c[c]c(S)cc1 + [H] | 475 |
| bromo | O=P(O)(O)c1ccc(Br)cc1 | O=P(O)(O)c1c[c]c(Br)cc1 + [H] | 478 |
| trifluoromethyl | O=P(O)(O)c1ccc(C(F)(F)F)cc1 | O=P(O)(O)c1c[c]c(C(F)(F)F)cc1 + [H] | 479 |

| substituent | molecule | product | bond dissociation enthalpy (kJ/mol) |
| --- | --- | --- | --- |
| vinyl | C=CCNC(=O)C(N)C(=O)O | C=C[CH]NC(=O)C(N)C(=O)O + [H] | 335 |
| formyl | NC(C(=O)O)C(=O)NCC=O | NC(C(=O)O)C(=O)N[CH]C=O + [H] | 343 |
| ethynyl | C#CCNC(=O)C(N)C(=O)O | C#C[CH]NC(=O)C(N)C(=O)O + [H] | 345 |
| phenyl | NC(C(=O)O)C(=O)NCc1ccccc1 | NC(C(=O)O)C(=O)N[CH]c1ccccc1 + [H] | 346 |
| acetyl | CC(=O)CNC(=O)C(N)C(=O)O | CC(=O)[CH]NC(=O)C(N)C(=O)O + [H] | 349 |
| cyano | N#CCNC(=O)C(N)C(=O)O | N#C[CH]NC(=O)C(N)C(=O)O + [H] | 358 |
| carboxy | NC(C(=O)O)C(=O)NCC(=O)O | NC(C(=O)O)C(=O)N[CH]C(=O)O + [H] | 369 |
| methoxycarbonyl | COC(=O)CNC(=O)C(N)C(=O)O | COC(=O)[CH]NC(=O)C(N)C(=O)O + [H] | 375 |
| amino | NCNC(=O)C(N)C(=O)O | N[CH]NC(=O)C(N)C(=O)O + [H] | 378 |
| nitro | NC(C(=O)O)C(=O)NC[N+](=O)[O-] | NC(C(=O)O)C(=O)N[CH][N+](=O)[O-] + [H] | 379 |
| methylthio | CSCNC(=O)C(N)C(=O)O | CS[CH]NC(=O)C(N)C(=O)O + [H] | 381 |
| mercapto | NC(C(=O)O)C(=O)NCS | NC(C(=O)O)C(=O)N[CH]S + [H] | 384 |
| dimethylamino | CN(C)CNC(=O)C(N)C(=O)O | CN(C)[CH]NC(=O)C(N)C(=O)O + [H] | 385 |
| cyclopropyl | NC(C(=O)O)C(=O)NCC1CC1 | NC(C(=O)O)C(=O)N[CH]C1CC1 + [H] | 387 |
| hydroxy | NC(C(=O)O)C(=O)NCO | NC(C(=O)O)C(=O)N[CH]O + [H] | 387 |
| aminomethyl | NCCNC(=O)C(N)C(=O)O | NC[CH]NC(=O)C(N)C(=O)O + [H] | 388 |
| carbamoyl | NC(=O)CNC(=O)C(N)C(=O)O | NC(=O)[CH]NC(=O)C(N)C(=O)O + [H] | 389 |
| methyl | CCNC(=O)C(N)C(=O)O | C[CH]NC(=O)C(N)C(=O)O + [H] | 389 |
| ethyl | CCCNC(=O)C(N)C(=O)O | CC[CH]NC(=O)C(N)C(=O)O + [H] | 391 |
| hydroxymethyl | NC(C(=O)O)C(=O)NCCO | NC(C(=O)O)C(=O)N[CH]CO + [H] | 392 |
| isopropyl | CC(C)CNC(=O)C(N)C(=O)O | CC(C)[CH]NC(=O)C(N)C(=O)O + [H] | 393 |
| H | CNC(=O)C(N)C(=O)O | [CH2]NC(=O)C(N)C(=O)O + [H] | 393 |
| methoxy | COCNC(=O)C(N)C(=O)O | CO[CH]NC(=O)C(N)C(=O)O + [H] | 394 |
| methylsulfonyl | CS(=O)(=O)CNC(=O)C(N)C(=O)O | CS(=O)(=O)[CH]NC(=O)C(N)C(=O)O + [H] | 395 |
| chloro | NC(C(=O)O)C(=O)NCCl | NC(C(=O)O)C(=O)N[CH]Cl + [H] | 396 |
| benzyl | NC(C(=O)O)C(=O)NCCc1ccccc1 | NC(C(=O)O)C(=O)N[CH]Cc1ccccc1 + [H] | 396 |
| tert-butyl | CC(C)(C)CNC(=O)C(N)C(=O)O | CC(C)(C)[CH]NC(=O)C(N)C(=O)O + [H] | 396 |
| trifluoromethyl | NC(C(=O)O)C(=O)NCC(F)(F)F | NC(C(=O)O)C(=O)N[CH]C(F)(F)F + [H] | 400 |
| acetamido | CC(=O)NCNC(=O)C(N)C(=O)O | CC(=O)N[CH]NC(=O)C(N)C(=O)O + [H] | 402 |
| bromo | NC(C(=O)O)C(=O)NCBr | NC(C(=O)O)C(=O)N[CH]Br + [H] | 402 |
| acetoxy | CC(=O)OCNC(=O)C(N)C(=O)O | CC(=O)O[CH]NC(=O)C(N)C(=O)O + [H] | 411 |
| fluoro | NC(C(=O)O)C(=O)NCF | NC(C(=O)O)C(=O)N[CH]F + [H] | 415 |